Calculated conformers (isolated molecules, atoms numbered as in the SMILES, hydrogens last, ±0.004 eV)

**NC(=O)CC(=O)OCCl**

conformer  shape                                                                                                                      relative energy (eV)
1          H10-N1-C2-O3 -5°; N1-C2-C4-C5 -28°; C2-C4-C5-O6 26°; C4-C5-O7-C8 -175°; C5-O7-C8-Cl9 83°; hydrogen bond N1-H···O6 2.01 Å   0.000
2          H10-N1-C2-O3 173°; N1-C2-C4-C5 32°; C2-C4-C5-O6 -38°; C4-C5-O7-C8 178°; C5-O7-C8-Cl9 179°; hydrogen bond N1-H···O6 2.02 Å  0.078
3          H10-N1-C2-O3 -5°; N1-C2-C4-C5 -28°; C2-C4-C5-O6 31°; C4-C5-O7-C8 -177°; C5-O7-C8-Cl9 180°; hydrogen bond N1-H···O6 2.01 Å  0.078
4          H10-N1-C2-O3 -178°; N1-C2-C4-C5 172°; C2-C4-C5-O6 102°; C4-C5-O7-C8 177°; C5-O7-C8-Cl9 87°                                 0.118
5          H10-N1-C2-O3 0°; N1-C2-C4-C5 170°; C2-C4-C5-O6 103°; C4-C5-O7-C8 174°; C5-O7-C8-Cl9 177°                                   0.193

**NC(=O)CC(=O)OCO**

conformer  shape                                                                                                                                                  relative energy (eV)
1          H10-N1-C2-O3 6°; N1-C2-C4-C5 32°; C2-C4-C5-O6 -34°; C4-C5-O7-C8 176°; C5-O7-C8-O9 69°; hydrogen bond N1-H···O6 2.01 Å; hydrogen bond O9-H···O6 2.24 Å  0.000
2          H10-N1-C2-O3 5°; N1-C2-C4-C5 25°; C2-C4-C5-O6 -23°; C4-C5-O7-C8 176°; C5-O7-C8-O9 69°; hydrogen bond N1-H···O6 1.99 Å; hydrogen bond O9-H···O6 2.24 Å  0.002
3          H10-N1-C2-O3 -176°; N1-C2-C4-C5 36°; C2-C4-C5-O6 102°; C4-C5-O7-C8 178°; C5-O7-C8-O9 -69°; hydrogen bond O9-H···O6 2.26 Å                              0.055
4          H10-N1-C2-O3 3°; N1-C2-C4-C5 151°; C2-C4-C5-O6 113°; C4-C5-O7-C8 176°; C5-O7-C8-O9 69°; hydrogen bond O9-H···O6 2.22 Å                                 0.114
5          H10-N1-C2-O3 170°; N1-C2-C4-C5 142°; C2-C4-C5-O6 110°; C4-C5-O7-C8 179°; C5-O7-C8-O9 -69°; hydrogen bond O9-H···O6 2.26 Å                              0.151

**NC(=O)CC(=O)OC[SiH3]**

conformer  shape                                                                                                                         relative energy (eV)
1          H10-N1-C2-O3 -170°; N1-C2-C4-C5 -32°; C2-C4-C5-O6 36°; C4-C5-O7-C8 -178°; C5-O7-C8-Si9 -180°; hydrogen bond N1-H···O6 2.00 Å  0.000
2          H10-N1-C2-O3 -5°; N1-C2-C4-C5 -27°; C2-C4-C5-O6 29°; C4-C5-O7-C8 -176°; C5-O7-C8-Si9 179°; hydrogen bond N1-H···O6 1.99 Å     0.001
3          H10-N1-C2-O3 172°; N1-C2-C4-C5 31°; C2-C4-C5-O6 -37°; C4-C5-O7-C8 178°; C5-O7-C8-Si9 88°; hydrogen bond N1-H···O6 2.00 Å      0.013
4          H10-N1-C2-O3 171°; N1-C2-C4-C5 32°; C2-C4-C5-O6 -37°; C4-C5-O7-C8 177°; C5-O7-C8-Si9 -87°; hydrogen bond N1-H···O6 2.00 Å     0.014

**NC(=O)CC(=O)OCc1ccccc1**

conformer  shape                                                                                                                      relative energy (eV)
1          H15-N1-C2-O3 -169°; N1-C2-C4-C5 -32°; C2-C4-C5-O6 32°; C4-C5-O7-C8 -174°; C5-O7-C8-C9 81°; hydrogen bond N1-H···O6 1.99 Å  0.000
2          H15-N1-C2-O3 175°; N1-C2-C4-C5 13°; C2-C4-C5-O6 -12°; C4-C5-O7-C8 -180°; C5-O7-C8-C9 84°; hydrogen bond N1-H···O6 1.95 Å   0.010
3          H15-N1-C2-O3 173°; N1-C2-C4-C5 30°; C2-C4-C5-O6 -35°; C4-C5-O7-C8 177°; C5-O7-C8-C9 -179°; hydrogen bond N1-H···O6 1.99 Å  0.026
4          H15-N1-C2-O3 -6°; N1-C2-C4-C5 -34°; C2-C4-C5-O6 40°; C4-C5-O7-C8 -178°; C5-O7-C8-C9 -179°; hydrogen bond N1-H···O6 2.01 Å  0.028

**NC(=O)COC(=O)CC(=O)O**

conformer  shape                                                                                                                 relative energy (eV)
1          H12-N1-C2-O3 178°; N1-C2-C4-O5 1°; C2-C4-O5-C6 89°; C4-O5-C6-O7 2°; O5-C6-C8-C9 73°; hydrogen bond N1-H···O10 2.05 Å  0.000
2          H12-N1-C2-O3 5°; N1-C2-C4-O5 3°; C2-C4-O5-C6 88°; C4-O5-C6-O7 0°; O5-C6-C8-C9 49°                                     0.121
3          H12-N1-C2-O3 0°; N1-C2-C4-O5 -6°; C2-C4-O5-C6 166°; C4-O5-C6-O7 2°; O5-C6-C8-C9 -21°                                  0.129

**NC(=O)COC(=O)CCC(=O)O**

conformer  shape                                                                                                                    relative energy (eV)
1          H13-N1-C2-O3 172°; N1-C2-C4-O5 -2°; C2-C4-O5-C6 89°; C4-O5-C6-O7 -1°; O5-C6-C8-C9 144°; hydrogen bond N1-H···O11 2.10 Å  0.000
2          H13-N1-C2-O3 0°; N1-C2-C4-O5 -3°; C2-C4-O5-C6 -178°; C4-O5-C6-O7 0°; O5-C6-C8-C9 -2°                                     0.152
3          H13-N1-C2-O3 -10°; N1-C2-C4-O5 -162°; C2-C4-O5-C6 67°; C4-O5-C6-O7 6°; O5-C6-C8-C9 -164°                                 0.164
4          H13-N1-C2-O3 -171°; N1-C2-C4-O5 9°; C2-C4-O5-C6 88°; C4-O5-C6-O7 -1°; O5-C6-C8-C9 -180°                                  0.192
5          H13-N1-C2-O3 5°; N1-C2-C4-O5 -1°; C2-C4-O5-C6 95°; C4-O5-C6-O7 -6°; O5-C6-C8-C9 44°                                      0.215